Bond dissociation enthalpies (calculated, gas phase, 298.15 K, some bonds left out, ±0.4 kcal/mol)

C=CC(=C)C(=O)OC

bond	radicals formed	bond dissociation enthalpy (kcal/mol)
C-O	C=CC(=C)C([O])=O + [CH3]	86.9
C-C	C=[C]C=C + CO[C]=O	93.0
C-O	C=CC(=C)[C]=O + C[O]	98.3
C-H	[CH2]OC(=O)C(=C)C=C + [H]	99.2
C-H	C=[C]C(=C)C(=O)OC + [H]	100.4
C-H	[CH]=CC(=C)C(=O)OC + [H]	111.1
C-H	[CH]=C(C=C)C(=O)OC + [H]	112.3
C-C	[CH]=C + C=[C]C(=O)OC	114.2

O=C(OCCO)C(O)S

bond	radicals formed	bond dissociation enthalpy (kcal/mol)
C-S	O=C([CH]O)OCCO + [SH]	58.6
C-H	O=C(OCCO)[C](O)S + [H]	81.3
C-O	O=C([CH]S)OCCO + [OH]	81.6
C-C	O=[C]OCCO + O[CH]S	85.1
C-C	[CH2]OC(=O)C(O)S + [CH2]O	87.6
S-H	O=C(OCCO)C(O)[S] + [H]	87.7
C-H	O=C(OC[CH]O)C(O)S + [H]	92.1
C-O	[CH2]COC(=O)C(O)S + [OH]	95.1
C-H	O=C(O[CH]CO)C(O)S + [H]	99.8
C-O	O=[C]C(O)S + [O]CCO	100.9
O-H	[O]CCOC(=O)C(O)S + [H]	106.8
O-H	[O]C(S)C(=O)OCCO + [H]	107.0

C=C(C)C(C)OO

bond	radicals formed	bond dissociation enthalpy (kcal/mol)
O-O	C=C(C)C(C)[O] + [OH]	45.5
C-O	C=C(C)[CH]C + [O]O	58.5
O-H	C=C(C)C(C)O[O] + [H]	85.9
C-H	[CH2]C(=C)C(C)OO + [H]	88.0
C-C	C=[C]C(C)OO + [CH3]	100.5
C-H	[CH2]C(OO)C(=C)C + [H]	102.8
C-H	[CH]=C(C)C(C)OO + [H]	111.9

N#CCNC(N)=O

bond	radicals formed	bond dissociation enthalpy (kcal/mol)
C-N	[CH2]C#N + [NH]C(N)=O	81.2
C-H	N#C[CH]NC(N)=O + [H]	84.7
C-N	N#CC[NH] + N[C]=O	94.4
C-N	N#CCN[C]=O + [NH2]	98.5
N-H	N#CC[N]C(N)=O + [H]	103.7
N-H	N#CCNC([NH])=O + [H]	109.0
C-C	[C]#N + [CH2]NC(N)=O	110.7